## Calculated molecules in contact (gas phase, best geometry found, against the relaxed molecules far apart, ±0.004 eV)

| pair | interaction energy (eV) |
| --- | --- |
| CC/C=C(/C)O with Cl (hydrogen chloride) | -0.238 |